# Geometry, calculated (isolated molecules, Å, at the energy minimum)

18
C7H7F3S
F -1.761 -3.133 1.591
H -1.188 2.101 -1.776
H 0.315 0.335 -2.751
C -0.114 2.257 -1.874
H 0.213 2.869 -1.035
C -0.505 -1.181 1.234
F -0.749 -2.260 3.280
C 0.437 0.131 -0.635
C 0.632 0.924 -1.889
F -2.504 -1.314 2.454
C 0.820 -0.911 1.411
H 1.702 1.098 -2.004
S -1.105 -0.522 -0.234
H 0.066 2.808 -2.795
H 1.377 -1.240 2.273
H 2.387 0.164 0.275
C 1.358 -0.156 0.335
C -1.380 -1.971 2.140

Structure: CCc1ccc(C(F)(F)F)s1

23
C7H11F3O2
C -0.983 -0.437 -0.663
H -3.259 -1.175 -1.739
H 0.119 -2.634 0.519
C 0.691 -2.214 -0.307
F 1.295 3.510 1.942
H 1.949 -0.315 1.114
H -2.990 0.549 -2.034
C 0.479 -0.700 -0.383
C 1.366 2.177 2.048
F 0.685 1.831 3.147
O -1.808 -0.139 0.165
H 0.299 -0.371 1.726
H -0.194 1.824 0.691
O -1.272 -0.615 -1.961
H 0.380 -2.699 -1.229
F 2.654 1.871 2.275
H -2.729 -0.626 -3.354
H 1.423 1.875 -0.023
H 1.744 -2.433 -0.139
C 0.921 -0.017 0.904
C 0.838 1.500 0.816
H 1.049 -0.310 -1.229
C -2.658 -0.454 -2.286

Structure: COC(=O)[C@H](C)CCC(F)(F)F

38
C14H17ClN4SSi
N -2.117 -1.386 -2.898
N 0.254 -4.246 -0.668
C 0.632 0.445 0.486
C 1.222 1.202 1.548
N -0.987 -1.868 -2.554
H 2.264 -3.327 0.630
H -3.836 1.791 -0.214
H 0.232 -5.254 -0.620
N 1.247 -3.892 -1.636
C -0.364 -1.149 -1.557
H 3.727 -2.967 -0.296
H -2.457 2.971 2.775
S -2.529 0.009 -2.025
H -1.055 1.920 2.992
H -2.607 1.234 2.507
H 3.482 -0.581 0.131
C 1.767 1.800 2.445
H -0.249 3.993 -0.739
H -3.596 3.509 0.066
C 1.346 -0.687 0.032
Cl 2.455 2.649 3.660
C -0.609 0.816 -0.066
C -1.942 2.091 2.385
C 2.720 -2.626 -0.068
C 0.867 -1.475 -0.987
C 1.826 -2.597 -1.318
C -1.082 -0.026 -1.097
Si -1.527 2.344 0.583
C 2.674 -1.206 0.520
H 0.820 -3.830 -2.553
H 2.409 -2.309 -2.199
H -0.991 4.743 0.673
H -2.981 2.777 -1.409
C -3.128 2.610 -0.342
C -0.463 3.854 0.322
H 2.752 -1.189 1.607
H -0.661 -3.929 -0.972
H 0.485 3.790 0.853

Structure: C[Si](C)(C)c1c(C#CCl)c2c(c3nnsc13)[C@H](NN)CC2

16
C4H7FO3S
H 0.646 1.035 2.008
C 0.560 -0.020 1.707
C -0.533 -0.326 0.695
H -0.366 -2.448 0.888
H 0.755 1.971 -1.986
C -0.438 -1.708 0.094
O -1.705 0.578 -1.449
H -1.295 -1.904 -0.546
O 1.264 -0.879 2.170
H 1.008 0.195 -1.916
H 1.632 1.255 -0.609
H -1.490 -0.232 1.222
O -0.879 2.194 0.255
C 0.843 1.099 -1.341
F 0.706 -1.806 -0.681
S -0.708 0.994 -0.511

Structure: CS(=O)(=O)[C@H](C=O)CF

21
C7H9NO4
C 2.871 0.112 0.788
H -2.463 0.650 -2.109
C 1.707 0.085 -0.125
H -2.070 -1.888 -1.101
H 0.415 -0.972 1.159
O 2.739 -0.615 1.998
C 2.774 0.808 2.078
H 3.835 0.048 0.298
H 1.095 0.619 -1.792
H 3.671 1.223 2.518
O -3.856 -0.159 0.589
O -0.470 0.102 -1.842
C -0.575 -0.452 -0.731
N -3.231 0.573 -1.463
C -3.080 -0.174 -0.345
H 1.834 1.272 2.344
O 1.944 0.682 -1.279
H -3.956 1.268 -1.459
H -1.821 -1.577 0.626
C -1.876 -1.115 -0.354
C 0.515 -0.487 0.203

Structure: NC(=O)CC(=O)/C=C(\O)[C@H]1CO1

32
C13H17NSi
H -1.706 -3.433 0.967
C -0.958 -3.580 0.200
H 0.377 0.028 -1.070
H -2.056 3.230 -0.803
C 0.923 -3.943 -1.810
C -0.750 -0.893 1.749
C -0.828 -4.817 -0.416
H 2.103 4.030 -0.674
H -1.467 -5.635 -0.114
H 0.550 3.584 2.565
H -1.078 -1.600 2.492
C -0.288 -1.213 0.487
H -0.886 2.706 -2.010
Si 0.151 2.812 0.245
H 2.099 2.362 -1.230
N 0.071 -0.038 -0.117
H 1.470 -1.904 -1.468
C -0.157 1.042 0.711
H 1.661 -4.079 -2.587
H 2.625 2.736 0.409
C -0.144 -2.506 -0.175
H -0.846 4.362 -1.414
C 1.907 3.002 -0.367
C 0.802 -2.707 -1.185
H -1.155 3.736 2.134
C 0.110 -5.003 -1.427
H -0.934 1.086 2.758
C -0.664 0.512 1.887
C -0.137 3.854 1.762
H 0.014 4.910 1.533
C -1.018 3.325 -1.121
H 0.208 -5.965 -1.910

Structure: C[Si](C)(C)c1ccc(-c2ccccc2)[nH]1